Enthalpies of isomers, calculated (isolated molecules, 298.15 K)

C5H8N4 (±1.7 kJ/mol):

isomer         enthalpy above the lowest of these (kJ/mol)
CN(C)c1ccnnn1  153
CN(C)c1cncnn1  102
Cc1nccnc1NN    37
Cc1ccnc(NN)n1  0

C9H10O3 (±2 kJ/mol):

isomer                         enthalpy above the lowest of these (kJ/mol)
C=C[C@@H](O/C=C\C#CC)C(=O)O    275
O=C(OCC1CC1)c1ccco1            152
O=C[C@@H](O)[C@@H](O)c1ccccc1  55
COc1cccc(CC(=O)O)c1            0

C4H4N2O2S (±1.7 kJ/mol):

isomer                  enthalpy above the lowest of these (kJ/mol)
Nc1cscc1[N+](=O)[O-]    338
Cc1nc([N+](=O)[O-])cs1  336
NC(=O)c1coc(S)n1        52
NC(=O)c1csc(O)n1        0

C9H17NO2 (±0.9 kJ/mol):

isomer                           enthalpy above the lowest of these (kJ/mol)
CCO[C@@H]1CN[C@@H]2COCC[C@@H]21  16
CCO[C@@H]1CN[C@@H]2COCC[C@H]21   15
CCO[C@@H]1CN[C@H]2COCC[C@@H]21   11
CCO[C@@H]1CN[C@H]2COCC[C@H]21    0